Computed reaction enthalpies from bond strengths (isolated molecules, 298.15 K, bond dissociation enthalpies in kJ/mol, machine-learned potential, ±2 kJ/mol):

CC(C)c1ccccc1C(C)C + ClCl → CC(C)Cl + CC(C)c1ccccc1Cl; broken C-C in CC(C)c1ccccc1C(C)C 407.8, Cl-Cl in ClCl 242.0; formed C-Cl in CC(C)Cl 356.8, C-Cl in CC(C)c1ccccc1Cl 400.6; ΔH 649.8 - 757.4 = -107.6 kJ/mol

CC(=O)CC(C)(O)C#N + ClCl → CC(O)(C#N)CC(=O)CCl + Cl; broken C-H in CC(=O)CC(C)(O)C#N 403.5, Cl-Cl in ClCl 242.0; formed C-Cl in CC(O)(C#N)CC(=O)CCl 315.4, H-Cl in Cl 431.1; ΔH 645.5 - 746.5 = -101.0 kJ/mol

N#CCC(=O)Nc1cccc(CN)c1 + [H][H] → NCc1cccc(NC=O)c1 + CC#N; broken C-C in N#CCC(=O)Nc1cccc(CN)c1 332.6, H-H in [H][H] 435.4; formed C-H in NCc1cccc(NC=O)c1 392.5, C-H in CC#N 403.1; ΔH 768.0 - 795.6 = -27.6 kJ/mol